Computed effects of one substituent (isolated molecules, 298.15 K, from a machine-learned potential, ±0.5 kcal/mol)

Bond dissociation enthalpy:

substituent: molecule, product, bond dissociation enthalpy (kcal/mol)
- ethynyl: C#CCNC(=O)OCC1CC1, C#C[CH2] + [NH]C(=O)OCC1CC1, 82.6
- formyl: O=CCNC(=O)OCC1CC1, [CH2]C=O + [NH]C(=O)OCC1CC1, 89.6
- carboxy: O=C(O)CNC(=O)OCC1CC1, [CH2]C(=O)O + [NH]C(=O)OCC1CC1, 91.5
- acetyl: CC(=O)CNC(=O)OCC1CC1, [CH2]C(C)=O + [NH]C(=O)OCC1CC1, 91.5
- methoxycarbonyl: COC(=O)CNC(=O)OCC1CC1, [CH2]C(=O)OC + [NH]C(=O)OCC1CC1, 92.3
- amino: NCNC(=O)OCC1CC1, [CH2]N + [NH]C(=O)OCC1CC1, 93.0
- cyclopropyl: O=C(NCC1CC1)OCC1CC1, [NH]C(=O)OCC1CC1 + [CH2]C1CC1, 93.8
- chloro: O=C(NCCl)OCC1CC1, [NH]C(=O)OCC1CC1 + [CH2]Cl, 95.8
- bromo: O=C(NCBr)OCC1CC1, [NH]C(=O)OCC1CC1 + [CH2]Br, 96.0
- methoxy: COCNC(=O)OCC1CC1, [CH2]OC + [NH]C(=O)OCC1CC1, 96.7
- benzyl: O=C(NCCc1ccccc1)OCC1CC1, [NH]C(=O)OCC1CC1 + [CH2]Cc1ccccc1, 98.8
- acetoxy: CC(=O)OCNC(=O)OCC1CC1, [CH2]OC(C)=O + [NH]C(=O)OCC1CC1, 100.1

Hydrolysis of the C(=O)-N bond with O:

substituent: molecule, product, reaction enthalpy (kcal/mol)
- nitro: C#CCC(=O)N(C)C[N+](=O)[O-], C#CCC(=O)O + CNC[N+](=O)[O-], 3.4
- chloro: C#CCC(=O)N(C)CCl, C#CCC(=O)O + CNCCl, 3.7
- ethynyl: C#CCC(=O)N(C)CC#C, C#CCC(=O)O + C#CCNC, 6.0
- mercapto: C#CCC(=O)N(C)CS, C#CCC(=O)O + CNCS, 6.8
- formyl: C#CCC(=O)N(C)CC=O, C#CCC(=O)O + CNCC=O, 7.0
- methylsulfonyl: C#CCC(=O)N(C)CS(C)(=O)=O, C#CCC(=O)O + CNCS(C)(=O)=O, 7.4
- H: C#CCC(=O)N(C)C, C#CCC(=O)O + CNC, 7.4
- acetyl: C#CCC(=O)N(C)CC(C)=O, C#CCC(=O)O + CNCC(C)=O, 7.4
- dimethylamino: C#CCC(=O)N(C)CN(C)C, C#CCC(=O)O + CNCN(C)C, 7.4
- aminomethyl: C#CCC(=O)N(C)CCN, C#CCC(=O)O + CNCCN, 7.9
- amino: C#CCC(=O)N(C)CN, C#CCC(=O)O + CNCN, 8.3
- benzyl: C#CCC(=O)N(C)CCc1ccccc1, C#CCC(=O)O + CNCCc1ccccc1, 8.5

Oxidation of the sulfur atom with hydrogen peroxide with OO:

substituent: molecule, product, reaction enthalpy (kcal/mol)
- isopropyl: CC(C)CSCN(C)C, CC(C)CS(=O)CN(C)C + O, -50.7
- phenyl: CN(C)CSCc1ccccc1, CN(C)CS(=O)Cc1ccccc1 + O, -50.5
- tert-butyl: CN(C)CSCC(C)(C)C, CN(C)CS(=O)CC(C)(C)C + O, -49.8
- acetamido: CC(=O)NCSCN(C)C, CC(=O)NCS(=O)CN(C)C + O, -49.3
- benzyl: CN(C)CSCCc1ccccc1, CN(C)CS(=O)CCc1ccccc1 + O, -49.2
- dimethylamino: CN(C)CSCN(C)C, CN(C)CS(=O)CN(C)C + O, -48.8
- cyano: CN(C)CSCC#N, CN(C)CS(=O)CC#N + O, -48.6
- chloro: CN(C)CSCCl, CN(C)CS(=O)CCl + O, -48.3
- methoxy: COCSCN(C)C, COCS(=O)CN(C)C + O, -47.6
- trifluoromethyl: CN(C)CSCC(F)(F)F, CN(C)CS(=O)CC(F)(F)F + O, -47.0
- acetoxy: CC(=O)OCSCN(C)C, CC(=O)OCS(=O)CN(C)C + O, -45.9
- nitro: CN(C)CSC[N+](=O)[O-], CN(C)CS(=O)C[N+](=O)[O-] + O, -45.9